Bond strengths (calculated, isolated molecules, 298.15 K, some bonds left out, machine-learned potential, ±3 kJ/mol)

**CC(=O)NCN(C)C(=O)CCc1ccccc1**

| bond | radicals formed | bond dissociation enthalpy (kJ/mol) |
| --- | --- | --- |
| C-C | [CH3] + CN(CN[C]=O)C(=O)CCc1ccccc1 | 371.0 |
| C-N | C[C]=O + CN(C[NH])C(=O)CCc1ccccc1 | 417.5 |
| C-N | CC([NH])=O + [CH2]N(C)C(=O)CCc1ccccc1 | 390.6 |
| C-N | [CH2]NC(C)=O + C[N]C(=O)CCc1ccccc1 | 367.6 |
| C-N | CC(=O)NC[N]C(=O)CCc1ccccc1 + [CH3] | 377.7 |
| C-N | C[N]CNC(C)=O + O=[C]CCc1ccccc1 | 395.1 |
| C-C | CC(=O)NCN(C)[C]=O + [CH2]Cc1ccccc1 | 372.1 |
| C-C | [CH2]C(=O)N(C)CNC(C)=O + [CH2]c1ccccc1 | 315.8 |
| C-C | [CH2]CC(=O)N(C)CNC(C)=O + [c]1ccccc1 | 435.7 |
| C-H | [CH2]C(=O)NCN(C)C(=O)CCc1ccccc1 + [H] | 409.2 |
| N-H | CC(=O)[N]CN(C)C(=O)CCc1ccccc1 + [H] | 456.8 |
| C-H | CC(=O)N[CH]N(C)C(=O)CCc1ccccc1 + [H] | 390.1 |
| C-H | [CH2]N(CNC(C)=O)C(=O)CCc1ccccc1 + [H] | 390.0 |
| C-H | CC(=O)NCN(C)C(=O)[CH]Cc1ccccc1 + [H] | 400.6 |
| C-H | CC(=O)NCN(C)C(=O)CCc1[c]cccc1 + [H] | 468.8 |
| C-H | CC(=O)NCN(C)C(=O)CCc1c[c]ccc1 + [H] | 470.7 |
| C-H | CC(=O)NCN(C)C(=O)CCc1cc[c]cc1 + [H] | 471.9 |

**C[Si](CF)(C[N+](=O)[O-])c1n[nH]c(C(F)(F)F)n1**

| bond | radicals formed | bond dissociation enthalpy (kJ/mol) |
| --- | --- | --- |
| C-Si | [CH3] + O=[N+]([O-])C[Si](CF)c1n[nH]c(C(F)(F)F)n1 | 393.1 |
| C-Si | C[Si](C[N+](=O)[O-])c1n[nH]c(C(F)(F)F)n1 + [CH2]F | 360.2 |
| C-F | [CH2][Si](C)(C[N+](=O)[O-])c1n[nH]c(C(F)(F)F)n1 + [F] | 434.7 |
| C-Si | C[Si](CF)c1n[nH]c(C(F)(F)F)n1 + [CH2][N+](=O)[O-] | 378.2 |
| C-Si | C[Si](CF)C[N+](=O)[O-] + FC(F)(F)c1n[c]n[nH]1 | 465.6 |
| C-C | C[Si](CF)(C[N+](=O)[O-])c1n[c][nH]n1 + F[C](F)F | 464.2 |
| C-F | C[Si](CF)(C[N+](=O)[O-])c1n[nH]c([C](F)F)n1 + [F] | 501.6 |
| C-H | [CH2][Si](CF)(C[N+](=O)[O-])c1n[nH]c(C(F)(F)F)n1 + [H] | 425.7 |
| C-H | C[Si]([CH]F)(C[N+](=O)[O-])c1n[nH]c(C(F)(F)F)n1 + [H] | 398.6 |
| C-H | C[Si]([CH][N+](=O)[O-])(CF)c1n[nH]c(C(F)(F)F)n1 + [H] | 408.1 |
| N-H | C[Si](CF)(C[N+](=O)[O-])C1=N[N]C(C(F)(F)F)=N1 + [H] | 467.6 |

**COC(=O)c1cccc(C(=O)OCC(F)(F)F)c1**

| bond | radicals formed | bond dissociation enthalpy (kJ/mol) |
| --- | --- | --- |
| C-O | [CH3] + [O]C(=O)c1cccc(C(=O)OCC(F)(F)F)c1 | 370.9 |
| C-O | C[O] + O=[C]c1cccc(C(=O)OCC(F)(F)F)c1 | 424.0 |
| C-C | CO[C]=O + O=C(OCC(F)(F)F)c1c[c]ccc1 | 451.0 |
| C-C | COC(=O)c1c[c]ccc1 + O=[C]OCC(F)(F)F | 457.5 |
| C-O | COC(=O)c1cccc([C]=O)c1 + [O]CC(F)(F)F | 420.5 |
| C-O | COC(=O)c1cccc(C([O])=O)c1 + [CH2]C(F)(F)F | 368.9 |
| C-C | [CH2]OC(=O)c1cccc(C(=O)OC)c1 + F[C](F)F | 402.5 |
| C-F | COC(=O)c1cccc(C(=O)OC[C](F)F)c1 + [F] | 530.8 |
| C-H | [CH2]OC(=O)c1cccc(C(=O)OCC(F)(F)F)c1 + [H] | 416.0 |
| C-H | COC(=O)c1[c]ccc(C(=O)OCC(F)(F)F)c1 + [H] | 478.2 |
| C-H | COC(=O)c1c[c]cc(C(=O)OCC(F)(F)F)c1 + [H] | 474.9 |
| C-H | COC(=O)c1cc[c]c(C(=O)OCC(F)(F)F)c1 + [H] | 479.1 |
| C-H | COC(=O)c1cccc(C(=O)O[CH]C(F)(F)F)c1 + [H] | 417.3 |
| C-H | COC(=O)c1[c]c(C(=O)OCC(F)(F)F)ccc1 + [H] | 481.2 |